## Conformers of CC(=O)Oc1cccc(Br)c1 (calculated, gas phase, atoms numbered as in the SMILES, hydrogens last, machine-learned potential, ±0.1 kcal/mol)

conformer	shape	relative energy (kcal/mol)
1	C1-C2-O4-C5 -180°; C2-O4-C5-C6 82°	0.00
2	C1-C2-O4-C5 -2°; C2-O4-C5-C6 -90°	3.93